Geometry (computed, gas phase, Å, at the energy minimum):

14
C5H5FN2O
H 2.1127 -1.1132 -0.5541
C -2.1888 -0.6974 0.4146
H 2.1787 -0.3877 1.0466
C -0.8064 -0.9098 0.4501
H 3.1411 0.3143 -0.2774
F -3.1198 -1.5321 0.8364
C 1.0628 0.7367 -0.3836
H -0.2729 -1.7663 0.8171
C -0.3011 0.2552 -0.1034
N -1.3638 1.0289 -0.4093
H -1.3238 1.9426 -0.8256
O 1.2161 1.8306 -0.8912
C 2.2038 -0.1674 -0.0204
N -2.5385 0.4656 -0.0997
SMILES: CC(=O)c1cc(F)n[nH]1

24
C7H12O4S
O -2.1671 -1.7872 -1.1610
H -1.7752 1.2758 0.2595
H 2.3086 -0.2369 -0.3491
O 0.1161 1.3720 2.1228
C -1.1134 -1.0062 -1.4567
C -0.4135 -0.9931 2.3988
C -1.5297 0.3000 0.6770
H -1.2243 -1.6217 2.7633
O -0.7389 -0.8100 -2.5807
H -2.4253 -0.3161 0.7207
H 0.3829 -0.9502 3.1361
H 3.2725 1.0875 -2.2341
S 0.2318 -1.7065 0.8490
O 0.4395 0.6064 -0.5737
H -1.6621 0.7128 2.7984
C 2.3124 1.3655 -1.8022
C -0.4856 -0.3856 -0.2066
H 0.5587 1.3647 1.2655
H -2.4891 -2.1306 -2.0039
H 2.4790 2.1588 -1.0754
C 1.6800 0.1648 -1.1451
C -0.9147 0.4103 2.0647
H 1.6692 1.7453 -2.5929
H 1.4881 -0.6198 -1.8744
SMILES: CCO[C@]1(C(=O)O)C[C@H](O)CS1

24
C7H12O4S
C -0.1932 0.3503 -0.5198
H 0.2426 -3.3731 -1.3108
H 0.0993 2.0645 2.4384
H -0.9829 -0.0621 2.5336
H 0.1607 -1.8803 0.6613
C -0.5505 1.1845 -1.7559
O 0.5317 -0.7532 -1.0220
H -0.1119 -0.3343 -2.7295
H 1.2294 0.5093 1.0630
O -0.8857 2.3378 -1.6801
H 1.5339 -3.8060 -0.1837
C 1.1703 -3.0310 -0.8567
H 1.8612 -1.4288 0.4035
S -1.7897 -0.1400 0.2575
C -1.4145 0.6608 1.8410
C 0.5615 1.1824 0.5262
H -1.1692 2.8705 0.0966
O -1.0648 2.9387 1.0577
H 1.9109 -2.8818 -1.6401
O -0.4864 0.5413 -2.9158
H 1.1613 1.9542 0.0472
C 0.9428 -1.7526 -0.0894
C -0.4237 1.7819 1.5229
H -2.3332 1.0668 2.2548
SMILES: CCO[C@]1(C(=O)O)C[C@@H](O)CS1

37
C12H17N3O4S
H 2.3987 -0.4046 0.5972
O -0.1524 1.8373 -1.3918
O 0.0371 2.6320 2.3939
C -1.4745 0.7827 3.3577
H -0.2568 -1.5076 -3.4624
H -1.3061 -2.8839 -1.7781
N -3.4763 0.8247 4.0496
H -0.4825 -1.3498 1.3235
H 1.5817 -1.9501 0.4116
H -0.6680 3.7222 -1.8985
C 1.3585 -0.7712 -2.2227
H 3.4684 -0.6350 -1.5801
O 0.9952 0.3652 2.7395
H -0.8336 3.3783 -0.1614
C -1.0629 -0.7497 0.6203
N -2.7405 1.2925 3.1499
S -0.0802 1.2096 2.3347
C 2.5995 -1.2781 -1.4563
C 0.4309 -1.9050 -2.7139
H 0.7761 3.6122 -0.8621
C 0.4114 1.0563 -0.3697
C -0.6357 -1.0251 -0.8137
C 1.8747 -1.0416 -0.1116
H -2.1222 -0.9036 0.8185
C 0.7162 -0.3365 -0.8785
H 1.2873 1.5637 0.0481
C -0.3946 -2.3642 -1.4877
O -2.6915 -0.0001 4.8627
H 0.1849 -3.0339 -0.8505
C -0.2221 3.2103 -1.0516
H 1.5319 -0.0151 -2.9843
N -1.4277 -0.0074 4.3854
H -1.5336 1.3994 0.5646
H 2.8924 -2.3054 -1.6706
H -1.2986 -0.4500 -1.4719
C -0.6762 0.7479 0.7395
H 0.9909 -2.7163 -3.1791
SMILES: CO[C@H]1[C@H](S(=O)(=O)c2nnon2)C[C@@H]2CC[C@@H]3CC[C@@]321

37
C12H17N3O4S
C 2.1867 0.1172 1.0106
H 0.9055 2.5591 -0.3277
C -1.4631 -0.6900 0.5752
C -0.0344 2.2831 -0.8103
H 1.1097 -2.5120 1.0203
C 0.7694 -0.3592 1.2042
H 1.4724 2.0426 1.8677
H 2.7813 -0.6736 1.4873
H 0.0206 2.5264 -1.8675
S -2.9935 -0.2461 -0.1993
C 0.7277 -1.6798 0.4306
N -2.4089 -0.9419 -2.7742
C 1.9702 1.1236 2.1725
H -1.8041 -0.8954 1.5950
O -0.2697 0.8875 -0.7207
C -2.6073 0.0140 -1.9212
H 2.0912 0.7775 -1.0808
H 0.0496 0.4400 3.2157
C -0.4232 0.4293 0.6118
C 1.7242 -1.3671 -0.7573
O -3.4055 1.0281 0.2945
C -0.7365 -1.9182 0.0046
C 0.9340 0.0724 2.6973
H 3.5537 -0.1246 -0.6823
N -2.3002 1.0777 -3.7259
H 2.8199 1.3604 2.8072
H -1.1568 -2.8340 0.4115
H -0.8352 -1.9670 -1.0785
O -3.8553 -1.3824 -0.1584
N -2.5441 1.2598 -2.5136
H 2.4318 -2.1882 -0.8637
C 2.4904 -0.0257 -0.4708
H 1.4241 -0.6924 3.2975
H -0.8580 2.8386 -0.3577
H 1.1731 -1.2903 -1.6929
O -2.1961 -0.3075 -3.9461
H -0.7439 1.2582 1.2456
SMILES: CO[C@H]1[C@@H](S(=O)(=O)c2nnon2)C[C@H]2CC[C@H]3CC[C@@]321

11
C5H4ClN
C 0.0142 0.6849 -0.9361
C -0.4536 0.4510 0.2608
C 0.4803 0.9021 -2.1337
H 1.0354 -1.0207 0.7345
N -1.5388 -2.3523 1.9780
Cl 1.6763 2.1126 -2.4560
H 0.5477 -0.0171 2.0970
H 0.1559 0.3539 -3.0039
C -0.7699 -1.5581 1.6406
H -1.3328 0.9786 0.6104
C 0.1853 -0.5350 1.2083
SMILES: N#CCC=C=CCl